# Computed enthalpies of isomers (isolated molecules, 298.15 K)

## C10H11NO (±0.2 kcal/mol)

isomer	relative enthalpy (kcal/mol)
C=C/C=C(\CC=C)C(=O)CC#N	0.0
C=C/C=C(/CC=C)C(=O)CC#N	2.9

## C19H21N (±0.3 kcal/mol)

isomer	relative enthalpy (kcal/mol)
C(=C\c1nccc2c1CCCCCC2)/c1ccccc1	0.0
C(=C/c1nccc2c1CCCCCC2)/c1ccccc1	3.4

## C8H11N3O (±0.5 kcal/mol)

isomer	relative enthalpy (kcal/mol)
CCc1ccnc(NC(C)=O)n1	0.0
Cc1cnc(C(N)=O)cc1CN	1.0
CC(C)c1ccnc(C(N)=O)n1	2.5
CC(=O)Nc1ncccc1CN	6.6
CN(C)c1ccnc(C(N)=O)c1	8.7
CN(C)c1cc(C(N)=O)ccn1	11.1
NCC(=O)NCc1ccncc1	13.3
CC(=O)C(C)(C)c1ncncn1	17.9
NCN(C=O)Cc1ccncc1	21.0
C=Cc1nc(CN)cc(CO)n1	32.1
C1CC[C@@H]2Oc3n[nH]nc3[C@@H]2C1	50.8
CC(C)(C)c1ccc(N=[N+]=[N-])o1	66.7

## C2H3N3OS (±0.3 kcal/mol)

isomer	relative enthalpy (kcal/mol)
COc1nnsn1	0.0
ONc1cnsn1	13.2
CSc1nnno1	22.1